# Reaction thermochemistry, calculated (isolated molecules, 298.15 K, machine-learned potential, ±3 kJ/mol)

reaction: type, ΔH (kJ/mol), ΔG (kJ/mol), log10 K
- C=CCOCS(C)(=O)=O + Br (hydrogen bromide) ⇌ CC(Br)COCS(C)(=O)=O: addition of hydrogen bromide to the C=C bond, -79.8, -34.1, 6.0
- C=CCOCS(C)(=O)=O + Cl (hydrogen chloride) ⇌ CS(=O)(=O)COCCCCl: addition of hydrogen chloride to the C=C bond, -65.8, -20.5, 3.6